Isomers (computed, gas phase, 298.15 K)

C19H27BrFNO (±1.4 kJ/mol):

isomer	ΔH relative to the lowest isomer listed (kJ/mol)
CCc1cc(Br)c2c(c1F)CC[C@@H](C)[C@H](C(=O)NC(C)(C)C)C2	0
CCc1cc(Br)c2c(c1F)CC[C@@H](C)[C@@H](C(=O)NC(C)(C)C)C2	8

C10H16F5NO2S (±1.2 kJ/mol):

isomer	ΔH relative to the lowest isomer listed (kJ/mol)
CC(C)(CC(F)(F)F)[C@]1(S(N)(=O)=O)C[C@@H](C(F)F)C1	0
CC(C)(CC(F)(F)F)[C@]1(S(N)(=O)=O)C[C@H](C(F)F)C1	1

C14H18FN3O2 (±4 kJ/mol):

isomer	ΔH relative to the lowest isomer listed (kJ/mol)
COCc1c(C)cccc1C[C@@](N)(F)Cc1ncon1	0
O/N=C/[C@@]12CCC[C@@H]1C[C@H](/N=C/c1ocnc1F)CC2	127

C8H15NO (±0.8 kJ/mol):

isomer	ΔH relative to the lowest isomer listed (kJ/mol)
C/N=C(/C=O)CC(C)(C)C	0
C/N=C(\C=O)CC(C)(C)C	21